Enthalpies of homolysis (calculated, gas phase, 298.15 K, machine-learned potential, ±2 kJ/mol)

COCNC(=O)OCC(C)C

bond: radicals formed | enthalpy of homolysis (kJ/mol)
- C-O: methoxy radical, C[O] + [CH2]NC(=O)OCC(C)C | 349.4
- C-O: methyl radical, [CH3] + CC(C)COC(=O)NC[O] | 354.2
- C-C: [CH2]OC(=O)NCOC + isopropyl radical, C[CH]C | 370.3
- C-C: C[CH]COC(=O)NCOC + methyl radical, [CH3] | 373.4
- C-O: COCNC([O])=O + [CH2]C(C)C | 379.0
- C-H: CO[CH]NC(=O)OCC(C)C + hydrogen atom, [H] | 400.2
- C-H: [CH2]OCNC(=O)OCC(C)C + hydrogen atom, [H] | 405.1
- C-N: [CH2]OC + CC(C)COC([NH])=O | 405.1
- C-H: COCNC(=O)OC[C](C)C + hydrogen atom, [H] | 411.4
- C-H: COCNC(=O)O[CH]C(C)C + hydrogen atom, [H] | 412.1
- C-O: COCN[C]=O + CC(C)C[O] | 417.3
- C-H: [CH2]C(C)COC(=O)NCOC + hydrogen atom, [H] | 427.8
- C-N: COC[NH] + CC(C)CO[C]=O | 428.7
- N-H: COC[N]C(=O)OCC(C)C + hydrogen atom, [H] | 457.3

COCNC(=O)OCC(N)=O

- C-O: methoxy radical, C[O] + [CH2]NC(=O)OCC(N)=O | 348.6
- C-O: COCNC([O])=O + [CH2]C(N)=O | 356.2
- C-O: methyl radical, [CH3] + NC(=O)COC(=O)NC[O] | 356.9
- C-C: [CH2]OC(=O)NCOC + N[C]=O | 358.7
- C-H: COCNC(=O)O[CH]C(N)=O + hydrogen atom, [H] | 387.8
- C-H: CO[CH]NC(=O)OCC(N)=O + hydrogen atom, [H] | 398.9
- C-N: [CH2]OC + [NH]C(=O)OCC(N)=O | 406.5
- C-H: [CH2]OCNC(=O)OCC(N)=O + hydrogen atom, [H] | 407.7
- C-O: COCN[C]=O + NC(=O)C[O] | 408.6
- C-N: COCNC(=O)OC[C]=O + amino radical, [NH2] | 415.7
- C-N: COC[NH] + NC(=O)CO[C]=O | 432.3
- N-H: COC[N]C(=O)OCC(N)=O + hydrogen atom, [H] | 457.6
- N-H: COCNC(=O)OCC([NH])=O + hydrogen atom, [H] | 481.7